## Calculated electron affinities of radicals (gas phase, 298.15 K, ±2 kJ/mol)

radical,anion,electron affinity (kJ/mol)
Cc1ccc(C([NH])=O)nn1,Cc1ccc(C([NH-])=O)nn1,300
Cc1ccc([NH])nn1,Cc1ccc([NH-])nn1,211
[CH2]S(=O)(=O)c1ccc(C)nn1,[CH2-]S(=O)(=O)c1ccc(C)nn1,244
Cc1ccc([S])nn1,Cc1ccc([S-])nn1,270